Molecules relaxed and distorted: calculated positions (Å); atoms in the order of the SMILES, hydrogens last

C=CCCC(=O)/C=C/CN

Relaxed:
atom x y z
C1 -0.073 -1.191 -4.482
C2 0.747 -0.892 -3.476
C3 0.519 0.215 -2.496
C4 0.345 -0.319 -1.081
C5 0.163 0.765 -0.045
O6 0.203 1.945 -0.334
C7 -0.063 0.293 1.347
C8 -0.183 1.160 2.353
C9 -0.408 0.797 3.783
N10 -0.612 -0.633 3.972
H11 0.134 -2.009 -5.155
H12 -0.973 -0.616 -4.658
H13 1.641 -1.492 -3.330
H14 -0.362 0.790 -2.779
H15 1.360 0.909 -2.506
H16 -0.515 -0.992 -1.022
H17 1.207 -0.923 -0.780
H18 -0.102 -0.774 1.526
H19 -0.116 2.218 2.122
H20 -1.232 1.416 4.161
H21 0.475 1.094 4.354
H22 -1.497 -0.913 3.568
H23 -0.659 -0.850 4.957

155.5 kcal/mol higher:
atom x y z
C1 -0.317 -1.378 -4.433
C2 0.877 -0.826 -3.519
C3 0.646 0.172 -2.465
C4 0.370 -0.237 -1.170
C5 0.257 0.673 -0.098
O6 0.425 2.095 -0.354
C7 -0.166 0.340 1.400
C8 -0.273 1.212 2.398
C9 -0.477 0.641 3.789
N10 -0.603 -0.638 3.923
H11 0.054 -1.910 -5.314
H12 -1.025 -0.617 -4.844
H13 1.678 -1.402 -3.281
H14 -0.357 0.629 -3.008
H15 1.476 1.056 -2.436
H16 -0.480 -0.910 -0.844
H17 1.297 -0.919 -0.940
H18 -0.093 -0.798 1.450
H19 -0.112 2.269 2.190
H20 -1.279 1.580 4.279
H21 0.466 0.915 4.363
H22 -1.495 -1.096 3.504
H23 -0.599 -0.718 4.958

COC/C(=C\C(C)C)C1CC1

185.8 kcal/mol higher:
atom x y z
C1 2.437 -1.627 0.968
O2 1.112 -2.379 0.982
C3 0.257 -1.942 0.151
C4 -0.348 -0.451 0.429
C5 -0.205 0.824 -0.264
C6 0.595 0.737 -1.735
C7 -0.440 1.467 -2.543
C8 1.670 1.916 -1.508
C9 -1.086 -0.508 1.742
C10 -2.511 -1.011 1.618
C11 -2.278 0.335 2.086
H12 2.844 -1.597 0.017
H13 2.176 -0.569 1.261
H14 2.926 -2.017 1.794
H15 0.631 -1.960 -0.967
H16 -0.612 -2.436 0.084
H17 -0.660 1.540 0.165
H18 0.966 -0.234 -1.965
H19 -1.388 0.553 -2.856
H20 0.043 1.537 -3.395
H21 -0.776 2.168 -2.190
H22 2.234 2.000 -2.378
H23 1.393 2.777 -1.066
H24 2.502 1.307 -0.737
H25 -0.512 -1.088 2.460
H26 -3.039 -1.492 2.553
H27 -2.958 -1.291 0.748
H28 -2.443 1.233 1.358
H29 -2.363 0.732 3.315

Relaxed:
atom x y z
C1 2.323 -1.514 1.046
O2 1.141 -2.284 1.022
C3 0.218 -1.813 0.050
C4 -0.367 -0.477 0.427
C5 -0.212 0.645 -0.285
C6 0.525 0.846 -1.577
C7 -0.422 1.410 -2.635
C8 1.703 1.797 -1.355
C9 -1.134 -0.513 1.703
C10 -2.579 -0.945 1.680
C11 -2.213 0.475 2.020
H12 2.808 -1.510 0.065
H13 2.127 -0.481 1.342
H14 2.988 -1.976 1.771
H15 0.699 -1.786 -0.929
H16 -0.575 -2.561 0.026
H17 -0.665 1.554 0.107
H18 0.916 -0.105 -1.938
H19 -1.251 0.731 -2.823
H20 0.103 1.583 -3.575
H21 -0.836 2.363 -2.302
H22 2.237 1.977 -2.288
H23 1.349 2.757 -0.978
H24 2.405 1.388 -0.629
H25 -0.566 -0.888 2.546
H26 -2.934 -1.588 2.469
H27 -3.022 -1.116 0.709
H28 -2.444 1.232 1.286
H29 -2.317 0.794 3.046